Enthalpies of isomers (computed, gas phase, 298.15 K):

**C14H22 (±0.03 eV)**

isomer,relative enthalpy (eV)
CC(C)(C)c1ccc(C(C)(C)C)cc1,0.000
Cc1ccc(CCCC(C)(C)C)cc1,0.024
C[C@H](CCC(C)(C)C)c1ccccc1,0.066
CC(C)CC(C)(C)Cc1ccccc1,0.162
CC(C)C[C@H](C)CCc1ccccc1,0.163
C[C@H](CCc1ccccc1)C(C)(C)C,0.168
CC(C)C(C)(C)CCc1ccccc1,0.189
CC(C)[C@H](C)CCCc1ccccc1,0.218
CC(C)[C@H](c1ccccc1)C(C)(C)C,0.291
C=C[C@H]1CC[C@H]2[C@H]3CCCC[C@@H]3C[C@H]21,0.639
CC(C)(C)c1ccccc1C(C)(C)C,0.973
C=CC[C@H](C=C)C[C@@H](C=C)C1CCC1,2.999

**C8H12O3S (±0.01 eV)**

isomer,relative enthalpy (eV)
C=C(C)CC(=O)/C=C(\O)[S@](C)=O,0.000
C=C(C)CC(=O)/C=C(/O)[S@](C)=O,0.011

**C9H11F3O (±0.01 eV)**

isomer,relative enthalpy (eV)
C=C[C@H]1CCC(=O)[C@@H](C(F)(F)F)C1,0.000
C=C[C@H]1CCC(=O)[C@H](C(F)(F)F)C1,0.023

**C13H27ClN2O5S2Si (±0.015 eV)**

isomer,relative enthalpy (eV)
CO[C@]1(C=O)S[C@H](S(=O)(=O)N[Si](C)(C)CCCO)[C@H](Cl)NC[C@@H]1C,0.000
CO[C@]1(C=O)S[C@H](S(=O)(=O)N[Si](C)(C)CCCO)[C@@H](Cl)NC[C@H]1C,0.137
CO[C@]1(C=O)S[C@H](S(=O)(=O)N[Si](C)(C)CCCO)[C@@H](Cl)NC[C@@H]1C,0.244
CO[C@]1(C=O)S[C@@H](S(=O)(=O)N[Si](C)(C)CCCO)[C@H](Cl)NC[C@H]1C,0.276